Computed geometry of Cl[C@H]1NC[C@H]2SCCCC[C@@H]2N1, C8H15ClN2S (isolated molecules, Å, at the energy minimum):

27
Cl[C@H]1NC[C@H]2SCCCC[C@@H]2N1 C8H15ClN2S
Cl 0.087 3.145 2.451
C 1.343 1.799 1.691
N 1.285 0.632 2.449
C 0.076 -0.171 2.290
C -0.122 -0.427 0.805
S -1.554 -1.489 0.516
C -0.902 -2.402 -0.906
C -0.767 -1.613 -2.200
C 0.138 -0.379 -2.159
C -0.473 0.817 -1.421
C -0.220 0.910 0.081
N 1.046 1.605 0.340
H 2.262 2.347 1.842
H 1.491 0.824 3.417
H -0.803 0.338 2.702
H 0.216 -1.111 2.819
H 0.755 -0.963 0.440
H 0.059 -2.827 -0.609
H -1.594 -3.232 -1.049
H -1.761 -1.303 -2.531
H -0.384 -2.304 -2.956
H 1.117 -0.629 -1.743
H 0.320 -0.080 -3.192
H -0.110 1.745 -1.868
H -1.552 0.807 -1.582
H -1.044 1.476 0.533
H 1.091 2.484 -0.157

Rotational constants (GHz): 1.383, 0.455, 0.396